## Conformers of OB(O)[C@]12CCCCCC[C@H]1CNC2, calculated (gas phase, atoms numbered as in the SMILES, hydrogens last, ±0.004 eV)

conformer,shape,ΔE (eV)
1,H15-O1-B2-O3 0°; O1-B2-O3-H16 -178°; O1-B2-C4-C5 23°; hydrogen bond O3-H···N13 1.85 Å,0.000
2,H15-O1-B2-O3 -180°; O1-B2-O3-H16 180°; O1-B2-C4-C5 -64°,0.315
3,H15-O1-B2-O3 1°; O1-B2-O3-H16 1°; O1-B2-C4-C5 -33°,0.321
4,H15-O1-B2-O3 -1°; O1-B2-O3-H16 0°; O1-B2-C4-C5 -102°,0.333
5,H15-O1-B2-O3 0°; O1-B2-O3-H16 -2°; O1-B2-C4-C5 100°,0.352